## Proton affinities, computed (isolated molecules, 298.15 K, ±2 kJ/mol)

### CCC1(S(=O)(=O)NP(C)COC)CCCO1

ion formed	atom	proton affinity (kJ/mol)
CCC1(S(=O)(=O)N[PH+](C)COC)CCCO1	P	943
CCC1(S(=O)(=O)NP(C)C[OH+]C)CCCO1	O	891

### CN(C)C1CCCC(CO)N1

ion formed	atom	proton affinity (kJ/mol)
CN(C)C1CCCC(CO)[NH2+]1	N	982
C[NH+](C)C1CCCC(CO)N1	N	978